Calculated enthalpies of isomers (isolated molecules, 298.15 K, from a machine-learned potential, ±2 kJ/mol):

C16H24N2O

| isomer | enthalpy above the lowest of these (kJ/mol) |
| --- | --- |
| CCO[C@H]1C[C@@H](NN)c2ccc3c(c21)CCCCC3 | 54 |
| CC[C@H]1Cc2ccccc2[C@](CC)(C(C)=O)[C@@H]1NN | 31 |
| c1cc(CCC[C@]23CCCCC[C@H]2COC3)ncn1 | 0 |

C7H8N2O

| isomer | enthalpy above the lowest of these (kJ/mol) |
| --- | --- |
| C=Cc1ccnc(OC)n1 | 76 |
| C=Cc1nccc(OC)n1 | 72 |
| C=Cc1nccc(CO)n1 | 72 |
| Oc1ccnc(C2CC2)n1 | 47 |
| CCc1ccnc(C=O)n1 | 45 |
| CC(=O)c1ccnc(C)n1 | 0 |

C8H15NO2

| isomer | enthalpy above the lowest of these (kJ/mol) |
| --- | --- |
| CC(C)[C@H]1CCC[C@@H]1ON=O | 307 |
| CO[C@H]1CN(C2CC2)CCO1 | 264 |
| CC(=O)N[C@@H]1CC[C@H](O)CC1 | 7 |
| NC[C@H]1CCC[C@@H](C(=O)O)C1 | 0 |